Relaxed molecules, calculated positions (Å). Atoms in no particular order

atom,x (Å),y (Å),z (Å)
H1,0.518,-1.376,-1.163
C2,-0.533,-3.926,-1.333
C3,0.920,3.542,-0.022
O4,1.634,0.068,0.688
C5,-1.138,-2.737,-0.720
H6,-1.027,1.732,0.400
C7,-0.220,1.531,1.108
N8,-0.488,-0.831,0.567
H9,1.578,2.576,1.827
H10,1.855,4.065,-0.165
H11,0.525,-3.923,-1.561
C12,0.439,0.227,0.753
H13,-2.017,-2.845,-0.098
O14,0.154,3.972,1.110
H15,0.339,3.346,-0.915
C16,-0.288,-1.568,-0.450
H17,-0.699,1.402,2.082
C18,0.749,2.673,1.139
O19,-1.320,-3.033,-2.109
H20,-0.984,-4.890,-1.138

SMILES: O=C(C[C@H]1CO1)/N=C/[C@@H]1CO1

---

atom,x (Å),y (Å),z (Å)
N1,-0.560,-0.932,1.713
N2,-0.748,3.778,-1.339
H3,1.480,0.690,1.180
C4,-1.864,1.880,-0.329
H5,-1.644,4.233,-1.382
C6,1.398,-3.113,-0.396
C7,0.547,1.020,0.744
H8,-2.703,0.113,0.550
H9,-1.043,-0.980,2.594
H10,1.847,-2.193,-2.249
H11,1.403,2.763,-0.161
N12,0.662,-2.064,0.149
C13,0.074,-2.085,1.372
C14,-0.606,0.263,0.947
H15,0.559,-1.229,-0.405
H16,-0.004,4.434,-1.171
H17,-2.805,2.211,-0.750
C18,1.948,-3.060,-1.610
H19,1.480,-3.966,0.259
C20,-1.809,0.702,0.400
C21,0.500,2.187,-0.004
H22,2.512,-3.899,-1.978
S23,0.086,-3.387,2.408
C24,-0.708,2.636,-0.545

SMILES: C=CNC(=S)Nc1ccc(N)cc1

---

atom,x (Å),y (Å),z (Å)
C1,-1.501,-1.870,1.915
O2,-0.663,-0.202,3.414
C3,-0.287,0.501,-0.908
C4,0.632,1.662,-0.714
H5,2.296,2.612,-1.670
O6,0.658,-2.604,1.162
H7,2.207,0.863,-1.941
H8,0.038,2.577,-0.662
C9,-0.523,-2.812,1.259
O10,0.862,1.999,-3.045
C11,-0.876,-0.552,2.290
H12,1.464,2.029,-3.790
H13,-2.348,-1.732,1.247
N14,-0.853,-0.205,-0.010
C15,1.615,1.778,-1.859
H16,-1.854,-2.333,2.837
H17,-0.528,0.187,-1.917
H18,1.159,1.562,0.233
O19,-0.527,0.293,1.279
H20,-0.968,-3.747,0.880

SMILES: O=CCC(=O)O/N=C\CCO

---

atom,x (Å),y (Å),z (Å)
C1,0.064,0.386,-0.520
N2,0.098,-1.036,-0.399
H3,0.908,3.202,1.173
C4,-0.602,2.349,-1.745
H5,-1.054,2.814,-2.608
C6,0.512,2.568,0.394
C7,-1.057,-1.701,0.193
H8,-1.351,-0.484,1.949
C9,1.265,-1.726,-0.426
H10,0.503,-2.566,1.874
O11,1.399,-2.883,-0.072
H12,3.046,-1.580,-0.903
H13,-0.983,-2.757,-0.059
H14,1.023,0.715,1.364
H15,-1.947,-2.140,2.082
C16,-1.128,-1.521,1.702
H17,-1.957,-1.295,-0.268
Cl18,-0.173,4.859,-0.857
H19,-0.912,0.332,-2.422
C20,-0.081,3.136,-0.727
O21,2.280,-0.995,-0.926
O22,0.093,-1.829,2.341
C23,-0.524,0.966,-1.637
C24,0.577,1.185,0.498

SMILES: O=C(O)N(CCO)c1ccc(Cl)cc1